## Bond lengths and angles of NN[C@@]12S[C@@H]1NCCC[C@@H]2C#CC1CCC1, calculated (isolated molecules, atoms numbered as in the SMILES, hydrogens last)

bond,length (Å)
N1-N2,1.422
N2-C3,1.439
C3-S4,1.856
S4-C5,1.882
C5-N6,1.409
N6-C7,1.458
C7-C8,1.515
C8-C9,1.521
C9-C10,1.533
C10-C11,1.468
C11#C12,1.209
C12-C13,1.453
C13-C14,1.552
C14-C15,1.543
C15-C16,1.544
C5-C3,1.473
C16-C13,1.551
C10-C3,1.532

angle,value (degrees)
N1-N2-C3,116.7
N2-C3-S4,115.9
N2-C3-C5,114.1
N2-C3-C10,112.2
S4-C3-C5,67.8
S4-C3-C10,118.7
C5-C3-C10,121.6
C3-S4-C5,46.4
S4-C5-N6,123.8
S4-C5-C3,65.9
N6-C5-C3,126.1
C5-N6-C7,119.9
N6-C7-C8,112.9
C7-C8-C9,114.8